Computed geometry and vibrations (isolated molecules, Å, at the energy minimum)

O=[N+]([O-])[C@H](O)/C=C\O, C3H5NO4:

13
O=[N+]([O-])[C@H](O)/C=C\O
O 1.8142 1.4616 -1.1203
N 0.7733 0.8937 -1.3655
O -0.0372 1.2106 -2.2265
C 0.4614 -0.3740 -0.5430
O -0.7753 -0.8534 -0.9565
C 0.5175 -0.0476 0.9063
C -0.5158 -0.1093 1.7569
O -1.7832 -0.4688 1.5009
H 1.2710 -1.0423 -0.8445
H -1.0011 -0.3598 -1.7616
H 1.4782 0.2515 1.2929
H -0.3693 0.1408 2.7977
H -1.8336 -0.7030 0.5631

Vibrational wavenumbers, cm⁻¹: 37, 61, 210, 268, 337, 372, 456, 472, 527, 608, 718, 746, 790, 842, 886, 951, 991, 1070, 1204, 1270, 1281, 1367, 1391, 1396, 1445, 1466, 1635, 1718, 3054, 3206, 3235, 3657, 3697
Zero-point energy: 2.564 eV
Entropy at 298.15 K (vibrations below 60 cm^-1 counted as 60): 365.9 J/(mol K)
Rotational constants (GHz): 3.979, 1.434, 1.203

O=[N+]([O-])/C=C/[C@H](O)C(F)F, C4H5F2NO3:

15
O=[N+]([O-])/C=C/[C@H](O)C(F)F
O 1.8425 2.6702 0.3286
N 1.4985 2.0120 1.2985
O 1.8729 2.1991 2.4488
C 0.5687 0.9054 1.1113
C 0.0841 0.6434 -0.0940
C -0.8720 -0.4736 -0.3412
O -1.1043 -1.1714 0.8564
C -0.3143 -1.4276 -1.3852
F -1.2293 -2.4112 -1.5951
F -0.1405 -0.7748 -2.5566
H 0.3453 0.3807 2.0230
H 0.3827 1.2530 -0.9353
H -1.7986 -0.0625 -0.7586
H -1.7601 -1.8515 0.6853
H 0.6243 -1.8909 -1.0860

Vibrational wavenumbers, cm⁻¹: 42, 74, 87, 150, 167, 228, 274, 329, 359, 440, 466, 559, 560, 645, 708, 786, 874, 963, 988, 1009, 1093, 1132, 1153, 1178, 1216, 1277, 1296, 1314, 1382, 1392, 1426, 1440, 1595, 1721, 3015, 3116, 3211, 3277, 3838
Zero-point energy: 2.776 eV
Entropy at 298.15 K (vibrations below 60 cm^-1 counted as 60): 413.6 J/(mol K)
Rotational constants (GHz): 3.042, 0.596, 0.515

O=[N+]([O-])/C=C/[C@H](O)Cc1ccccc1, C10H11NO3:

25
O=[N+]([O-])/C=C/[C@H](O)Cc1ccccc1
O 0.9799 -5.4800 -1.2206
N 0.9757 -4.6966 -0.2792
O 1.4429 -4.9278 0.8269
C 0.3609 -3.4024 -0.5367
C 0.3283 -2.4793 0.4147
C -0.2628 -1.1262 0.2154
O -0.8038 -1.0574 -1.0861
C 0.7988 -0.0404 0.4463
C 0.2158 1.3326 0.2610
C -0.4971 1.9476 1.2921
C -1.0838 3.1929 1.1049
C -0.9698 3.8412 -0.1215
C -0.2638 3.2388 -1.1552
C 0.3251 1.9918 -0.9635
H -0.0316 -3.3102 -1.5333
H 0.7597 -2.7061 1.3808
H -1.0563 -0.9905 0.9621
H -1.1131 -0.1580 -1.2280
H 1.1977 -0.1506 1.4561
H 1.6136 -0.2065 -0.2592
H -0.5847 1.4503 2.2501
H -1.6258 3.6593 1.9154
H -1.4233 4.8110 -0.2667
H -0.1662 3.7377 -2.1089
H 0.8837 1.5287 -1.7668

Vibrational wavenumbers, cm⁻¹: 36, 38, 57, 61, 114, 156, 169, 240, 276, 318, 351, 360, 413, 453, 523, 525, 575, 627, 629, 711, 715, 760, 781, 836, 863, 870, 883, 937, 960, 985, 991, 1008, 1010, 1019, 1040, 1050, 1104, 1152, 1174, 1200, 1207, 1228, 1233, 1276, 1296, 1319, 1333, 1359, 1373, 1394, 1440, 1482, 1490, 1533, 1589, 1632, 1654, 1716, 2983, 3047, 3103, 3169, 3175, 3190, 3197, 3199, 3211, 3278, 3805
Zero-point energy: 5.386 eV
Entropy at 298.15 K (vibrations below 60 cm^-1 counted as 60): 477.4 J/(mol K)
Rotational constants (GHz): 2.515, 0.245, 0.234

O=[N+]([O-])/C=C/[C@H](O)Cl, C3H4ClNO3:

12
O=[N+]([O-])/C=C/[C@H](O)Cl
O -1.7117 -2.1001 -0.9338
N -1.2559 -1.1585 -1.5644
O -1.4341 -0.9531 -2.7578
C -0.4291 -0.1780 -0.8732
C -0.1629 -0.3315 0.4158
C 0.6804 0.6326 1.1712
O 1.0804 1.6656 0.3500
Cl 2.1060 -0.2779 1.8245
H -0.0903 0.6182 -1.5118
H -0.5565 -1.1817 0.9532
H 0.1643 0.9827 2.0641
H 1.6095 2.2817 0.8622

Vibrational wavenumbers, cm⁻¹: 45, 98, 152, 158, 276, 310, 360, 411, 535, 606, 673, 761, 782, 884, 964, 986, 1003, 1175, 1212, 1270, 1296, 1305, 1392, 1452, 1596, 1718, 3081, 3222, 3277, 3838
Zero-point energy: 2.160 eV
Entropy at 298.15 K (vibrations below 60 cm^-1 counted as 60): 379.5 J/(mol K)
Rotational constants (GHz): 3.948, 0.774, 0.688